**Geometry and vibrations (computed, gas phase, Å, at the energy minimum)**

CC(=O)O[C@H](CC(=O)O)CC(C)(C)C, C10H18O4

Harmonic vibrations (cm^-1): 3, 49, 56, 64, 74, 98, 104, 128, 196, 202, 231, 251, 260, 292, 301, 344, 374, 401, 410, 430, 453, 471, 523, 593, 606, 616, 649, 760, 766, 833, 891, 901, 948, 952, 957, 961, 966, 1007, 1034, 1052, 1070, 1071, 1089, 1132, 1162, 1219, 1239, 1260, 1277, 1286, 1297, 1334, 1360, 1386, 1402, 1403, 1406, 1414, 1416, 1434, 1469, 1479, 1481, 1486, 1488, 1492, 1494, 1512, 1516, 1525, 1798, 1813, 3017, 3022, 3025, 3033, 3062, 3063, 3079, 3097, 3099, 3100, 3104, 3107, 3114, 3136, 3141, 3145, 3180, 3768
Zero-point energy: 722 kJ/mol
Entropy at 298.15 K (vibrations below 60 cm^-1 counted as 60): 540.2 J/(mol K)
Rotational constants (GHz): 1.027, 0.448, 0.374

32
C10H18O4
H 1.3075 1.2328 0.9267
H -0.9539 2.1713 1.5590
C 1.1664 -2.1234 0.0796
H 1.8646 -2.8186 -0.3881
O -0.7222 0.8357 -0.6717
O -3.3392 1.9831 0.5742
C -1.7021 0.3318 -1.4517
C -0.5747 0.2663 0.6414
H 1.1817 -0.1605 -1.8380
H 0.2558 -2.1151 -0.5200
H 2.9818 -1.2674 1.9188
H -1.1979 0.7688 2.6319
H 3.5907 0.1373 1.0372
C -1.8232 1.1206 -2.7177
H -2.3037 2.0680 -2.4770
C -2.8041 1.1812 1.2951
C -1.3379 1.1556 1.6243
C 2.0809 -0.2023 -1.2285
H -0.8404 1.3357 -3.1294
H -4.3675 0.1918 1.5366
O -3.4645 0.1637 1.8776
C 1.7963 -0.7352 0.1759
C 3.1258 -0.8434 0.9239
H 2.8013 -0.8509 -1.7295
H 0.9190 -2.5125 1.0693
O -2.3822 -0.6139 -1.1462
H 3.8200 -1.4846 0.3795
C 0.9011 0.2189 0.9869
H 0.9597 -0.0816 2.0374
H -1.0130 -0.7296 0.6366
H 2.5051 0.8018 -1.1837
H -2.4310 0.5747 -3.4302

C=C(CC[C@H]1[C@H]2[C@@H](N[C@H](Cl)[C@@H]1[Si](C)(C)C)SCC[C@@H]2OC)C(C)=O, C18H32ClNO2SSi

Harmonic vibrations (cm^-1): 27, 35, 44, 62, 68, 72, 77, 91, 92, 106, 117, 130, 146, 148, 159, 161, 169, 182, 184, 191, 200, 207, 220, 234, 241, 243, 268, 274, 285, 300, 316, 347, 374, 378, 391, 408, 429, 461, 470, 484, 517, 524, 542, 567, 576, 634, 650, 662, 687, 690, 697, 702, 706, 718, 730, 750, 770, 794, 831, 846, 860, 865, 870, 880, 895, 935, 951, 963, 971, 981, 985, 1014, 1021, 1035, 1042, 1051, 1067, 1095, 1104, 1118, 1140, 1150, 1163, 1173, 1182, 1186, 1190, 1219, 1226, 1237, 1250, 1263, 1281, 1285, 1287, 1292, 1296, 1302, 1321, 1329, 1342, 1345, 1350, 1355, 1369, 1381, 1392, 1394, 1405, 1408, 1430, 1448, 1457, 1462, 1466, 1470, 1471, 1475, 1478, 1481, 1483, 1485, 1486, 1488, 1489, 1501, 1502, 1518, 1675, 1726, 2950, 2972, 3003, 3016, 3022, 3023, 3027, 3030, 3037, 3049, 3050, 3054, 3058, 3061, 3064, 3085, 3096, 3098, 3098, 3106, 3115, 3115, 3122, 3122, 3124, 3125, 3126, 3131, 3157, 3163, 3251, 3610
Zero-point energy: 1254 kJ/mol
Entropy at 298.15 K (vibrations below 60 cm^-1 counted as 60): 767.0 J/(mol K)
Rotational constants (GHz): 0.255, 0.159, 0.128

56
C18H32ClNO2SSi
C -2.1841 -1.7153 1.8955
H -0.3799 -1.7326 -1.4718
H -1.0693 0.5114 3.9233
H -0.2879 0.0924 0.4115
C -2.3585 1.1069 -1.2550
H -2.2671 1.9886 -0.6218
H -4.7633 -2.6570 -0.9949
C -1.7758 -2.2827 0.7533
N 2.7399 1.6148 -0.5019
C 1.8121 -0.2440 0.7548
H 1.3969 1.6048 1.7665
C -1.2191 -0.4640 -3.6033
C -2.7576 -2.6435 -0.3116
Si -0.8942 0.9351 -2.4008
H 4.8964 1.1121 3.0076
H -3.2767 1.1930 -1.8396
C 3.0119 0.2644 -0.0428
H -0.2671 -3.6406 0.1509
H 2.5720 1.0529 3.8799
H 0.2275 -2.5072 1.4108
C 0.2798 -1.7150 -0.6070
H 0.1620 2.3738 -4.1295
C -0.3330 -2.6029 0.4799
C 4.0460 1.1400 2.3282
H 3.8606 2.1790 2.0551
C -4.2212 -2.3313 -0.1130
H -1.5708 2.6458 -4.0313
H 1.2230 -2.1597 -0.9414
H 1.6606 2.4734 -2.0404
H 1.3564 0.0518 -2.1375
C -0.2527 1.0115 3.4078
O 0.4713 0.0238 2.7041
C 1.6051 0.5656 2.0330
H 3.1888 -0.4293 -0.8752
H -2.4558 0.2346 -0.6062
C -0.6727 2.4804 -3.4330
H -0.3192 -0.7259 -4.1631
C 0.7208 0.6084 -1.4295
H -3.2246 -1.4914 2.0832
H -0.5052 3.3686 -2.8251
H -0.6597 1.7584 2.7211
H -4.3716 -1.2622 0.0344
H -1.5960 -1.3702 -3.1290
H -1.9695 -0.1386 -4.3277
C 0.5604 -0.2743 -0.1705
H 2.0417 -1.2678 1.0628
C 1.5190 1.8678 -1.1510
H -1.4656 -1.4594 2.6607
C 2.8128 0.5158 2.9591
O -2.3767 -3.1872 -1.3331
H 0.3690 1.5179 4.1512
Cl 0.4447 3.0505 -0.1315
H 3.5414 2.1022 -0.8658
H 3.0124 -0.5246 3.2236
S 4.5713 0.2273 0.8605
H -4.6093 -2.8461 0.7651

C[S@](=O)[C@H]1C(=O)NC(=O)[C@H]1CCl, C6H8ClNO3S

Harmonic vibrations (cm^-1): 47, 64, 76, 126, 165, 182, 189, 217, 255, 266, 322, 379, 416, 437, 552, 581, 629, 643, 658, 700, 720, 777, 794, 859, 911, 947, 959, 989, 1032, 1103, 1140, 1163, 1184, 1221, 1229, 1279, 1322, 1343, 1357, 1374, 1382, 1454, 1466, 1508, 1797, 1844, 3050, 3050, 3106, 3125, 3153, 3170, 3174, 3622
Zero-point energy: 380 kJ/mol
Entropy at 298.15 K (vibrations below 60 cm^-1 counted as 60): 459.8 J/(mol K)
Rotational constants (GHz): 0.886, 0.674, 0.479

20
C6H8ClNO3S
H 2.4858 2.0002 0.4501
O -0.8277 -2.4779 -0.4827
H 0.8102 2.2708 -0.0459
N 1.0351 -1.3479 -1.2167
C -2.8047 -0.2323 0.1432
S -1.3554 0.8104 0.0094
Cl 1.0439 2.2177 2.2978
O -1.0719 1.0090 -1.4328
C 1.8224 -0.2683 -0.8586
H -2.6858 -1.1237 -0.4658
H -2.9595 -0.4894 1.1899
H -3.6282 0.3813 -0.2147
C 1.3027 0.2221 0.4885
C -0.0520 -1.5590 -0.3967
H 1.9375 -0.2558 1.2395
C -0.0975 -0.4013 0.5874
H 1.2076 -1.9020 -2.0403
C 1.4539 1.7207 0.6343
H -0.3834 -0.7251 1.5853
O 2.7671 0.1504 -1.4711